Relaxed molecules, computed positions (Å). Atoms in the order of the SMILES, hydrogens last

29
C12H13FO3
C -2.281 -1.508 2.358
C -1.104 -1.168 2.875
C -0.207 -0.103 2.333
C 1.147 -0.653 1.909
F 1.772 -1.192 3.019
O -0.804 0.463 1.157
C -0.502 1.739 0.893
O 0.159 2.458 1.595
C -1.130 2.204 -0.409
O -1.366 1.178 -1.337
C -0.267 0.532 -1.834
C -0.537 -0.576 -2.636
C 0.510 -1.301 -3.183
C 1.832 -0.932 -2.934
C 2.090 0.173 -2.138
C 1.046 0.915 -1.582
H -2.872 -2.291 2.808
H -2.677 -1.015 1.481
H -0.715 -1.675 3.748
H -0.052 0.683 3.071
H 1.775 0.145 1.516
H 1.022 -1.436 1.162
H -2.104 2.629 -0.176
H -0.497 2.995 -0.814
H -1.566 -0.849 -2.813
H 0.294 -2.160 -3.801
H 2.646 -1.501 -3.358
H 3.109 0.473 -1.939
H 1.280 1.773 -0.969

Bonds of each atom but hydrogen, with their lengths:
C1: C2 1.330, H17 1.079, H18 1.081
C2: C1 1.330, C3 1.494, H19 1.082
C3: C2 1.494, C4 1.522, O6 1.435, H20 1.089
C4: C3 1.522, F5 1.383, H21 1.089, H22 1.089
F5: C4 1.383
O6: C3 1.435, C7 1.338
C7: O6 1.338, O8 1.203, C9 1.518
O8: C7 1.203
C9: C7 1.518, O10 1.403, H23 1.088, H24 1.091
O10: C9 1.403, C11 1.368
C11: O10 1.368, C12 1.394, C16 1.391
C12: C11 1.394, C13 1.386, H25 1.079
C13: C12 1.386, C14 1.395, H26 1.080
C14: C13 1.395, C15 1.386, H27 1.080
C15: C14 1.386, C16 1.396, H28 1.081
C16: C11 1.391, C15 1.396, H29 1.080

Double bonds: C1=C2, C7=O8
Aromatic bonds: C11:C12, C11:C16, C12:C13, C13:C14, C14:C15, C15:C16

SMILES: C=C[C@@H](CF)OC(=O)COc1ccccc1

13
C3H6N2O2
N 1.909 1.916 1.597
C 1.301 1.301 0.832
C 0.462 0.519 -0.111
O 1.318 -0.156 -0.968
O -0.410 1.374 -0.805
C -0.429 -0.461 0.651
N -0.997 -1.367 -0.337
H 0.788 -0.909 -1.278
H 0.117 1.872 -1.436
H -1.161 0.107 1.228
H 0.197 -1.028 1.336
H -1.787 -0.941 -0.801
H -1.308 -2.226 0.090

Bonds of each atom but hydrogen, with their lengths:
N1: C2 1.155
C2: N1 1.155, C3 1.485
C3: C2 1.485, O4 1.387, O5 1.405, C6 1.528
O4: C3 1.387, H8 0.972
O5: C3 1.405, H9 0.961
C6: C3 1.528, N7 1.456, H10 1.092, H11 1.087
N7: C6 1.456, H12 1.010, H13 1.008

Triple bond: N1#C2

SMILES: N#CC(O)(O)CN

21
C6H11F3O
C 2.337 1.464 1.802
C 1.695 1.406 0.424
C 0.462 0.514 0.393
C -0.181 0.461 -0.985
C -1.453 -0.350 -1.022
O -1.101 -1.713 -0.705
C -2.118 -2.573 -0.679
F -3.046 -2.252 0.232
F -1.648 -3.772 -0.382
F -2.758 -2.655 -1.854
H 2.656 0.473 2.125
H 1.632 1.843 2.542
H 3.210 2.116 1.807
H 2.421 1.038 -0.306
H 1.419 2.413 0.103
H 0.732 -0.495 0.707
H -0.269 0.883 1.119
H 0.522 0.048 -1.712
H -0.429 1.472 -1.319
H -1.912 -0.329 -2.009
H -2.170 0.007 -0.282

Bonds of each atom but hydrogen, with their lengths:
C1: C2 1.521, H11 1.090, H12 1.090, H13 1.090
C2: C1 1.521, C3 1.522, H14 1.093, H15 1.092
C3: C2 1.522, C4 1.522, H16 1.091, H17 1.094
C4: C3 1.522, C5 1.509, H18 1.092, H19 1.093
C5: C4 1.509, O6 1.443, H20 1.089, H21 1.090
O6: C5 1.443, C7 1.332
C7: O6 1.332, F8 1.339, F9 1.322, F10 1.341
F8: C7 1.339
F9: C7 1.322
F10: C7 1.341

SMILES: CCCCCOC(F)(F)F

19
C5H7F2NO3S
C -0.800 -2.712 0.273
S -0.765 -1.394 1.440
O -1.020 -1.910 2.749
O -1.521 -0.296 0.913
C 0.970 -0.879 1.433
N 1.466 -0.071 0.605
C 0.753 0.450 -0.503
O 0.579 -0.218 -1.492
C 0.367 1.895 -0.358
C 0.073 2.527 -1.693
F 1.227 2.674 -2.393
F -0.434 3.771 -1.489
H -0.144 -3.506 0.619
H -0.492 -2.320 -0.694
H -1.833 -3.056 0.251
H 1.565 -1.299 2.240
H 1.160 2.453 0.139
H -0.525 1.930 0.267
H -0.625 1.962 -2.304

Bonds of each atom but hydrogen, with their lengths:
C1: S2 1.761, H13 1.087, H14 1.088, H15 1.089
S2: C1 1.761, O3 1.430, O4 1.433, C5 1.810
O3: S2 1.430
O4: S2 1.433
C5: S2 1.810, N6 1.259, H16 1.087
N6: C5 1.259, C7 1.417
C7: N6 1.417, O8 1.206, C9 1.503
O8: C7 1.206
C9: C7 1.503, C10 1.506, H17 1.090, H18 1.090
C10: C9 1.506, F11 1.358, F12 1.359, H19 1.086
F11: C10 1.358
F12: C10 1.359

Double bonds: S2=O3, S2=O4, C5=N6, C7=O8

SMILES: CS(=O)(=O)/C=N\C(=O)CC(F)F

17
C7H7NO2
O -1.507 -1.842 1.702
C -0.930 -2.262 0.729
O -0.936 -3.570 0.370
N -0.192 -1.558 -0.166
C 0.076 -0.178 -0.166
C -0.416 0.697 0.802
C -0.095 2.048 0.716
C 0.701 2.538 -0.312
C 1.186 1.658 -1.273
C 0.877 0.308 -1.201
H -1.471 -4.016 1.036
H 0.211 -2.098 -0.911
H -1.034 0.323 1.599
H -0.478 2.722 1.468
H 0.941 3.590 -0.364
H 1.807 2.018 -2.080
H 1.257 -0.376 -1.949

Bonds of each atom but hydrogen, with their lengths:
O1: C2 1.207
C2: O1 1.207, O3 1.356, N4 1.357
O3: C2 1.356, H11 0.964
N4: C2 1.357, C5 1.406, H12 1.005
C5: N4 1.406, C6 1.395, C10 1.396
C6: C5 1.395, C7 1.391, H13 1.076
C7: C6 1.391, C8 1.389, H14 1.080
C8: C7 1.389, C9 1.390, H15 1.080
C9: C8 1.390, C10 1.387, H16 1.080
C10: C5 1.396, C9 1.387, H17 1.082

Double bond: O1=C2
Aromatic bonds: C5:C6, C5:C10, C6:C7, C7:C8, C8:C9, C9:C10

SMILES: O=C(O)Nc1ccccc1

10
C4H5N
C 0.559 1.740 -2.334
C 0.434 1.052 -1.351
C 0.364 0.255 -0.162
N -0.691 -0.383 0.149
C -0.636 -1.153 1.376
H 0.644 2.338 -3.207
H 1.265 0.232 0.457
H -0.843 -2.196 1.143
H -1.425 -0.806 2.040
H 0.328 -1.080 1.889

Bonds of each atom but hydrogen, with their lengths:
C1: C2 1.206, H6 1.062
C2: C1 1.206, C3 1.433
C3: C2 1.433, N4 1.272, H7 1.093
N4: C3 1.272, C5 1.450
C5: N4 1.450, H8 1.089, H9 1.088, H10 1.094

Double bond: C3=N4
Triple bond: C1#C2

SMILES: C#C/C=N/C